Calculated conformers (isolated molecules, atoms numbered as in the SMILES, hydrogens last, machine-learned potential, ±0.4 kJ/mol):

**O=C(Cc1ccc(C(F)(F)F)cc1)[C@@H](O)C(F)F**

conformer  shape                                                                                                                          energy above the lowest (kJ/mol)
1          O1-C2-C3-C4 110°; C2-C3-C4-C5 -66°; C6-C7-C8-F9 48°; O1-C2-C14-O15 -1°; C2-C14-O15-H26 4°; hydrogen bond O15-H···O1 1.97 Å     0.00
2          O1-C2-C3-C4 16°; C2-C3-C4-C5 100°; C6-C7-C8-F9 -154°; O1-C2-C14-O15 0°; C2-C14-O15-H26 3°; hydrogen bond O15-H···O1 1.97 Å     4.01
3          O1-C2-C3-C4 118°; C2-C3-C4-C5 109°; C6-C7-C8-F9 147°; O1-C2-C14-O15 -9°; C2-C14-O15-H26 7°; hydrogen bond O15-H···O1 1.97 Å    6.72
4          O1-C2-C3-C4 -49°; C2-C3-C4-C5 73°; C6-C7-C8-F9 -143°; O1-C2-C14-O15 -13°; C2-C14-O15-H26 11°; hydrogen bond O15-H···O1 2.00 Å  9.11
5          O1-C2-C3-C4 102°; C2-C3-C4-C5 -61°; C6-C7-C8-F9 81°; O1-C2-C14-O15 -176°; C2-C14-O15-H26 79°                                   10.68

**O=C(Cc1ccc(C(F)(F)F)cc1)[C@@H](O)C1CC1**

conformer  shape                                                                                                                       energy above the lowest (kJ/mol)
1          O1-C2-C3-C4 122°; C2-C3-C4-C5 115°; C6-C7-C8-F9 30°; O1-C2-C14-O15 -2°; C2-C14-O15-H26 1°; hydrogen bond O15-H···O1 1.97 Å  0.00
2          O1-C2-C3-C4 107°; C2-C3-C4-C5 126°; C6-C7-C8-F9 93°; O1-C2-C14-O15 -2°; C2-C14-O15-H26 0°; hydrogen bond O15-H···O1 1.99 Å  0.03
3          O1-C2-C3-C4 22°; C2-C3-C4-C5 106°; C6-C7-C8-F9 49°; O1-C2-C14-O15 0°; C2-C14-O15-H26 -2°; hydrogen bond O15-H···O1 1.98 Å   1.52
4          O1-C2-C3-C4 12°; C2-C3-C4-C5 88°; C6-C7-C8-F9 -154°; O1-C2-C14-O15 0°; C2-C14-O15-H26 -2°; hydrogen bond O15-H···O1 1.99 Å  3.73
5          O1-C2-C3-C4 108°; C2-C3-C4-C5 -68°; C6-C7-C8-F9 -157°; O1-C2-C14-O15 155°; C2-C14-O15-H26 167°                              5.66

**O=C(Cc1ccc(C(F)(F)F)cc1)C(O)O**

conformer  shape                                                                                                                           energy above the lowest (kJ/mol)
1          O1-C2-C3-C4 125°; C2-C3-C4-C5 102°; C6-C7-C8-F9 -141°; O1-C2-C14-O15 -2°; C2-C14-O15-H24 16°; hydrogen bond O15-H···O1 2.05 Å   0.00
2          O1-C2-C3-C4 124°; C2-C3-C4-C5 -73°; C6-C7-C8-F9 29°; O1-C2-C14-O15 120°; C2-C14-O15-H24 -173°; hydrogen bond O16-H···O1 2.05 Å  0.08
3          O1-C2-C3-C4 74°; C2-C3-C4-C5 107°; C6-C7-C8-F9 -103°; O1-C2-C14-O15 -125°; C2-C14-O15-H24 76°; hydrogen bond O16-H···O1 2.00 Å  3.87
4          O1-C2-C3-C4 -77°; C2-C3-C4-C5 69°; C6-C7-C8-F9 115°; O1-C2-C14-O15 3°; C2-C14-O15-H24 0°; hydrogen bond O15-H···O1 2.00 Å       4.02
5          O1-C2-C3-C4 -6°; C2-C3-C4-C5 95°; C6-C7-C8-F9 88°; O1-C2-C14-O15 -9°; C2-C14-O15-H24 9°; hydrogen bond O15-H···O1 1.99 Å        5.75